**Isomers of C9H15NO (calculated, isolated molecules, 298.15 K, from a machine-learned potential, ±0.9 kJ/mol)**

{"isomer": "COC/C=C/C=C/C=C/CN", "relative_enthalpy_kj_per_mol": 0}
{"isomer": "COC/C=C/C=C\\C=C\\CN", "relative_enthalpy_kj_per_mol": 6}
{"isomer": "COC/C=C/C=C/C=C\\CN", "relative_enthalpy_kj_per_mol": 6}
{"isomer": "COC/C=C/C=C\\C=C/CN", "relative_enthalpy_kj_per_mol": 12}